A relaxed molecule, calculated positions (Å). Atoms in the order of the SMILES, hydrogens last

Fc1ccc(/C=C/C=C\Cl)cc1

Angles: F1–C2–C3 119°, F1–C2–C12 119°, C3–C2–C12 122°, C2–C3–C4 118°, C3–C4–C5 122°, C4–C5–C6 119°, C4–C5–C11 118°, C6–C5–C11 123°, C5–C6–C7 127°, C6–C7–C8 122°, C7–C8–C9 126°, C8–C9–Cl10 123°, C5–C11–C12 121°, C2–C12–C11 119°

C6=C7 E: C5 and C8 on opposite sides
C8=C9 Z: C7 and Cl10 on the same side

| atom | x (Å) | y (Å) | z (Å) |
| --- | --- | --- | --- |
| F1 | 2.563 | 0.948 | 3.863 |
| C2 | 1.953 | 0.691 | 2.696 |
| C3 | 2.702 | 0.677 | 1.535 |
| C4 | 2.053 | 0.407 | 0.337 |
| C5 | 0.679 | 0.156 | 0.289 |
| C6 | 0.061 | -0.122 | -1.006 |
| C7 | -1.239 | -0.379 | -1.240 |
| C8 | -1.743 | -0.638 | -2.568 |
| C9 | -3.015 | -0.898 | -2.892 |
| Cl10 | -4.295 | -0.969 | -1.737 |
| C11 | -0.041 | 0.179 | 1.490 |
| C12 | 0.589 | 0.446 | 2.696 |
| H13 | 3.763 | 0.871 | 1.577 |
| H14 | 2.625 | 0.391 | -0.583 |
| H15 | 0.739 | -0.113 | -1.854 |
| H16 | -1.956 | -0.398 | -0.430 |
| H17 | -1.035 | -0.622 | -3.387 |
| H18 | -3.340 | -1.081 | -3.903 |
| H19 | -1.104 | -0.013 | 1.490 |
| H20 | 0.043 | 0.465 | 3.627 |